Computed reaction energies (isolated molecules, 298.15 K, ±3 kJ/mol)

reaction: reaction enthalpy (kJ/mol)
- C=COC(C=CCF)P(C)C + O (water) ⇌ C=COC(C(O)CCF)P(C)C: -47.8
- C=COC(C=CCF)P(C)C + [H][H] (hydrogen) ⇌ C=COC(CCCF)P(C)C: -117.7
- CSCC(O)CCl ⇌ CSCC(=O)CCl + [H][H] (hydrogen): 76.3
- CSCC(O)CCl + ClCl (chlorine) ⇌ CSCC(O)C(Cl)Cl + Cl (hydrogen chloride): -108.8
- CC(=O)Oc1nc(S(C)(=O)=O)c[nH]1 + O[N+](=O)[O-] (nitric acid) ⇌ CC(=O)Oc1nc(S(C)(=O)=O)c([N+](=O)[O-])[nH]1 + O (water): -82.9
- CC(=O)Oc1nc(S(C)(=O)=O)c[nH]1 + ClCl (chlorine) ⇌ CC(=O)Oc1nc(S(=O)(=O)CCl)c[nH]1 + Cl (hydrogen chloride): -98.2
- C=CCC(=NC)c1ccc(N)cc1 + ClCl (chlorine) ⇌ C=CC(Cl)C(=NC)c1ccc(N)cc1 + Cl (hydrogen chloride): -114.3
- C=CCC(=NC)c1ccc(N)cc1 + O[N+](=O)[O-] (nitric acid) ⇌ C=CCC(=NC)c1ccc(N)c([N+](=O)[O-])c1 + O (water): -139.3
- CS(=O)(=O)CC(C=O)S(C)(=O)=O + C (methane) ⇌ CCS(C)(=O)=O + CS(=O)(=O)CC=O: 11.3
- CS(=O)(=O)CC(C=O)S(C)(=O)=O + C (methane) ⇌ C=O (formaldehyde) + CC(CS(C)(=O)=O)S(C)(=O)=O: 28.8
- CC(C)NC(=O)NB(O)O + ClCl (chlorine) ⇌ CC(CCl)NC(=O)NB(O)O + Cl (hydrogen chloride): -122.2
- CC(C)NC(=O)NB(O)O + O (water) ⇌ CC(C)N + O=C(O)NB(O)O: 20.2